**Conformers of CC[C@H]1C[C@H]1c1ccc(Cl)cc1 (computed, isolated molecules, atoms numbered as in the SMILES, hydrogens last, ±0.1 kcal/mol)**

conformer	shape	ΔE (kcal/mol)
1	C1-C2-C3-C4 -155°; C4-C5-C6-C7 -7°	0.00
2	C1-C2-C3-C4 -159°; C4-C5-C6-C7 -15°	0.04
3	C1-C2-C3-C4 84°; C4-C5-C6-C7 -32°	0.25
4	C1-C2-C3-C4 -10°; C4-C5-C6-C7 -40°	2.27